## Enthalpies of isomers (calculated, isolated molecules, 298.15 K)

### C9H18 (±0.018 eV)

isomer                  ΔH relative to the lowest isomer listed (eV)
C=CC(C)(C)CC(C)C        0.609
C/C(=C\C(C)C)C(C)C      0.465
CC[C@@H]1CC[C@H](CC)C1  0.000

### C8H15N3O2 (±0.02 eV)

isomer                        ΔH relative to the lowest isomer listed (eV)
CC(=O)NN1CCN(C(C)=O)CC1       1.684
CC(=O)N[C@@H]1CCN(NC(C)=O)C1  1.540
CC(=O)NC1CCN(C(N)=O)CC1       0.000

### C13H19NO (±0.011 eV)

isomer                    ΔH relative to the lowest isomer listed (eV)
CC(C)CN(C)/C=C\Oc1ccccc1  0.000
CC(C)CN(C)/C=C/Oc1ccccc1  0.000